Computed forces (±9 kJ/mol/nm), one bond to hydrogen stretched or pressed. Atoms in the order of the SMILES, hydrogens last

molecule,bond,relaxed length (nm),length (nm),"force on H, away from its neighbour (kJ/mol/nm)",energy above the relaxed shape (kJ/mol)
C/C(Br)=C\C#N,C1–H9,0.1089,0.0959,6180,35.5
CO[C@H](CO)C[SiH3],Si7–H18,0.1476,0.1299,4686,36.1
C[Si](C)(C)/N=C/C=C/C1CC1,C4–H19,0.1092,0.1004,3573,14.4
CNC(=O)[C@H](N)c1ccncc1,C1–H15,0.1086,0.1195,-2622,15.8